Enthalpies of homolysis of COP(C)(=O)OCC(=O)O (computed, gas phase, 298.15 K, machine-learned potential, ±2 kJ/mol):

bond  radicals formed                               enthalpy of homolysis (kJ/mol)
O-P   CO[P](C)=O + [O]CC(=O)O                       471.4
O-H   COP(C)(=O)OCC([O])=O + hydrogen atom ([H])    468.4
O-P   methoxy radical (C[O]) + C[P](=O)OCC(=O)O     466.6
C-O   COP(C)(=O)OC[C]=O + hydroxyl radical ([OH])   459.4
C-H   [CH2]P(=O)(OC)OCC(=O)O + hydrogen atom ([H])  434.4
C-H   [CH2]OP(C)(=O)OCC(=O)O + hydrogen atom ([H])  417.9
C-P   CO[P](=O)OCC(=O)O + methyl radical ([CH3])    403.7
C-H   COP(C)(=O)O[CH]C(=O)O + hydrogen atom ([H])   394.5
C-O   methyl radical ([CH3]) + CP([O])(=O)OCC(=O)O  392.1
C-C   [CH2]OP(C)(=O)OC + O=[C]O                     380.6
C-O   COP(C)([O])=O + [CH2]C(=O)O                   363.2